Reaction thermochemistry, computed (gas phase, 298.15 K, machine-learned potential, ±0.6 kcal/mol)

reaction: type, heat of reaction (kcal/mol)
NC1CCC(CCO)C1Cl + hydrogen chloride (Cl) = NC1CCC(CCO)C1 + chlorine (ClCl): reverse of the chlorination of a saturated carbon, 31.3
O=C(CCl)NCNCS + hydrogen chloride (Cl) = CC(=O)NCNCS + chlorine (ClCl): reverse of the chlorination of a saturated carbon, 24.4
COC(Br)C(Br)CSC = COC=CCSC + bromine (BrBr): reverse of the addition of bromine to the C=C bond, 26.6
CC(=NO)C1COC(C)C1 + water (O) = CC(=O)C1COC(C)C1 + hydroxylamine (NO): reverse of the oxime formation, 11.4
CCCC(=O)N=CC=O + hydrogen ([H][H]) = CCCC(=O)N=CCO: reverse of the loss of hydrogen from the alcohol, -21.9
CC#CCCl + acetic acid (CC(=O)O) = O=C(O)CC#CCCl + methane (C): reverse of the exchange of groups with methane, 1.4
COC(=O)C1(Cl)CO1 + hydrogen chloride (Cl) = methoxycarbonyloxirane (COC(=O)C1CO1) + chlorine (ClCl): reverse of the chlorination of a saturated carbon, 27.1
N#CC1CCC(Cl)CC1O + hydrogen chloride (Cl) = N#CC1CCCCC1O + chlorine (ClCl): reverse of the chlorination of a saturated carbon, 31.0